**Calculated heats of reaction (isolated molecules, 298.15 K, machine-learned potential, ±2 kJ/mol)**

reaction: type | ΔH (kJ/mol) | Gibbs energy of reaction (kJ/mol) | log10 K
CCC#[N+][O-] + methane, C -> ethane, CC + CC#[N+][O-]: exchange of groups with methane | 10 | 10 | -1.8
CCC#[N+][O-] + methane, C -> C#[N+][O-] + propane, CCC: exchange of groups with methane | 30 | 25 | -4.5
CCC#[N+][O-] + chlorine, ClCl -> [O-][N+]#CCCCl + hydrogen chloride, Cl: chlorination of a saturated carbon | -112 | -109 | 19.2
CCC#[N+][O-] + chlorine, ClCl -> CC(Cl)C#[N+][O-] + hydrogen chloride, Cl: chlorination of a saturated carbon | -106 | -103 | 18.1
NCc1cocc1F + methane, C -> methylamine, CN + Cc1cocc1F: exchange of groups with methane | 16 | 7 | -1.3
NCc1cocc1F + chlorine, ClCl -> NCc1c(F)coc1Cl + hydrogen chloride, Cl: chlorination of the aromatic ring | -113 | -111 | 19.4
NCc1cocc1F + chlorine, ClCl -> NC(Cl)c1cocc1F + hydrogen chloride, Cl: chlorination of a saturated carbon | -138 | -135 | 23.6
NCc1cocc1F + chlorine, ClCl -> NCc1coc(Cl)c1F + hydrogen chloride, Cl: chlorination of the aromatic ring | -106 | -105 | 18.3
C=C(C)C=[O+][O-] + methane, C -> propene, C=CC + CC=[O+][O-]: exchange of groups with methane | 29 | 20 | -3.5
C=C(C)C=[O+][O-] + water, O -> CC(C)(O)C=[O+][O-]: addition of water to the C=C bond | -47 | 4 | -0.6
C=C(C)C=[O+][O-] + hydrogen chloride, Cl -> CC(C)(Cl)C=[O+][O-]: addition of hydrogen chloride to the C=C bond | -41 | 5 | -0.9
C=C(C)C=[O+][O-] + bromine, BrBr -> CC(Br)(C=[O+][O-])CBr: addition of bromine to the C=C bond | -86 | -37 | 6.5
ClCc1ccno1 + nitric acid, O[N+](=O)[O-] -> O=[N+]([O-])c1cc(CCl)on1 + water, O: nitration of the aromatic ring with nitric acid | -85 | -80 | 14.0
ClCc1ccno1 + chlorine, ClCl -> ClCc1oncc1Cl + hydrogen chloride, Cl: chlorination of the aromatic ring | -103 | -101 | 17.6
ClCc1ccno1 + nitric acid, O[N+](=O)[O-] -> O=[N+]([O-])c1cnoc1CCl + water, O: nitration of the aromatic ring with nitric acid | -100 | -94 | 16.4
ClCc1ccno1 + chlorine, ClCl -> ClCc1cc(Cl)no1 + hydrogen chloride, Cl: chlorination of the aromatic ring | -106 | -104 | 18.2
C=CCC(N)C[SiH3] + water, O -> CC(O)CC(N)C[SiH3]: addition of water to the C=C bond | -60 | -11 | 1.9
C=CCC(N)C[SiH3] + hydrogen bromide, Br -> NC(C[SiH3])CCCBr: addition of hydrogen bromide to the C=C bond | -67 | -22 | 3.8
C=CCC(N)C[SiH3] + methane, C -> C=CCC(C)N + C[SiH3]: exchange of groups with methane | 1 | -5 | 0.8
C=CCC(N)C[SiH3] + 1,3-butadiene, C=CC=C -> NC(C[SiH3])CC1CC=CCC1: Diels-Alder reaction with 1,3-butadiene | -161 | -98 | 17.2
O=Cc1cncc(S)c1 + hydroxylamine, NO -> ON=Cc1cncc(S)c1 + water, O: oxime formation | -56 | -51 | 8.9
O=Cc1cncc(S)c1 + hydrogen cyanide, C#N -> N#CC(O)c1cncc(S)c1: addition of hydrogen cyanide to the carbonyl group | -37 | 9 | -1.5
O=Cc1cncc(S)c1 + methylamine, CN -> CN=Cc1cncc(S)c1 + water, O: imine formation with methylamine | -26 | -21 | 3.7
O=Cc1cncc(S)c1 + water, O -> OC(O)c1cncc(S)c1: hydration of the carbonyl group | -17 | 31 | -5.4
NC1(Br)CCCN1 + ammonia, N -> NC1(N)CCCN1 + hydrogen bromide, Br: exchange of bromine for amino | 23 | 27 | -4.7
NC1(Br)CCCN1 + chlorine, ClCl -> NC1(Br)CCC(Cl)N1 + hydrogen chloride, Cl: chlorination of a saturated carbon | -142 | -141 | 24.7
NC1(Br)CCCN1 + chlorine, ClCl -> NC1(Br)NCCC1Cl + hydrogen chloride, Cl: chlorination of a saturated carbon | -117 | -113 | 19.8
NC1(Br)CCCN1 + hydrogen chloride, Cl -> NC1(Cl)CCCN1 + hydrogen bromide, Br: exchange of bromine for chlorine | 9 | 9 | -1.6